Enthalpies of isomers (calculated, isolated molecules, 298.15 K)

**C13H17FN2S (±0.3 kcal/mol)**

| isomer | relative enthalpy (kcal/mol) |
| --- | --- |
| N[C@@]12C[C@@H]1C[C@@](N)(F)[C@@H]2CSc1ccccc1 | 0.0 |
| N[C@@]12C[C@@H]1C[C@@](N)(F)[C@H]2CSc1ccccc1 | 1.5 |
| N[C@@]12C[C@@H]1C[C@](N)(F)[C@H]2CSc1ccccc1 | 1.7 |

**C12H16FN3O (±0.7 kcal/mol)**

| isomer | relative enthalpy (kcal/mol) |
| --- | --- |
| C=C(c1n[nH]nc1C=O)[C@@H](C)[C@@H]1CC[C@@H](F)C1 | 0.0 |
| CN(CF)c1nc(C#CC2CCCCC2)no1 | 26.2 |
| CN(C)[C@H]1C[C@@H](/N=N/c2ccc(O)cc2F)C1 | 27.1 |

**C7H12BrN (±0.19 kcal/mol)**

| isomer | relative enthalpy (kcal/mol) |
| --- | --- |
| C=C[C@@H]1CCC[C@@H](Br)N1 | 0.0 |
| C=C[C@@H]1CCC[C@H](Br)N1 | 5.5 |

**C2H4N4 (±0.3 kcal/mol)**

| isomer | relative enthalpy (kcal/mol) |
| --- | --- |
| Nc1ncn[nH]1 | 0.0 |
| Nc1cnn[nH]1 | 22.4 |
| Cc1nnn[nH]1 | 23.8 |
| Cn1ncnn1 | 27.7 |
| Nn1ccnn1 | 42.5 |
| [N-]=[N+]=N/C=C\N | 48.2 |

**C5H7F3O3 (±0.5 kcal/mol)**

| isomer | relative enthalpy (kcal/mol) |
| --- | --- |
| CC(=O)OCOCC(F)(F)F | 0.0 |
| COC(=O)COCC(F)(F)F | 8.7 |
| CC(=O)COCOC(F)(F)F | 10.9 |
| FC(F)(F)OCOC[C@@H]1CO1 | 39.4 |

**C5H10O3Si (±0.19 kcal/mol)**

| isomer | relative enthalpy (kcal/mol) |
| --- | --- |
| O=C(O)[C@@H]([SiH3])C[C@@H]1CO1 | 0.0 |
| O=C(O)[C@@H]([SiH3])C[C@H]1CO1 | 0.4 |

**C9H19NO (±0.5 kcal/mol)**

| isomer | relative enthalpy (kcal/mol) |
| --- | --- |
| CC(=O)NC[C@@H](C)CC(C)C | 0.0 |
| CO[C@@H]1CCC[C@@H](C(C)C)N1 | 21.2 |
| C[C@@H]1CNCO[C@@H]1C(C)(C)C | 21.5 |
| CO[C@@H]1CCN(C(C)(C)C)C1 | 34.2 |

**C12H17F3N2O3S (±0.3 kcal/mol)**

| isomer | relative enthalpy (kcal/mol) |
| --- | --- |
| O=C(O[C@@H]1CCS1)N1CC[C@@H](/C=N/O)[C@@H](C(F)(F)F)CC1 | 0.0 |
| O=C(O[C@@H]1CCS1)N1CC[C@@H](/C=N\O)[C@@H](C(F)(F)F)CC1 | 1.2 |
| O=C(O[C@@H]1CCS1)N1CC[C@@H](/C=N/O)[C@H](C(F)(F)F)CC1 | 1.3 |
| O=C(O[C@@H]1CCS1)N1CC[C@@H](/C=N\O)[C@H](C(F)(F)F)CC1 | 1.7 |